## Conformers, computed (isolated molecules, atoms numbered as in the SMILES, hydrogens last, ±0.4 kJ/mol)

### CC(=O)c1cc(/C=N\O)c(/C=N\O)cc1C(C)(C)C

conformer: shape | ΔE (kJ/mol)
- 1: C1-C2-C4-C5 -65°; C5-C6-C7-N8 35°; C7-N8-O9-H25 177°; C6-C10-C11-N12 -145°; C11-N12-O13-H27 176° | 0.00
- 2: C1-C2-C4-C5 64°; C5-C6-C7-N8 14°; C7-N8-O9-H25 177°; C6-C10-C11-N12 59°; C11-N12-O13-H27 179° | 1.60
- 3: C1-C2-C4-C5 64°; C5-C6-C7-N8 -29°; C7-N8-O9-H25 -176°; C6-C10-C11-N12 -136°; C11-N12-O13-H27 177° | 3.16
- 4: C1-C2-C4-C5 -66°; C5-C6-C7-N8 -125°; C7-N8-O9-H25 180°; C6-C10-C11-N12 -163°; C11-N12-O13-H27 177° | 3.26

### CC(C)[C@@H]1COC1=O

- 1: C1-C2-C4-C5 -71° | 0.00
- 2: C1-C2-C4-C5 52° | 2.10

18
CC(C)[C@@H]1COC1=O conformer 1, 0.00 kJ/mol
C -0.1284 -1.6709 0.7496
C -0.4487 -0.4868 -0.1534
C -0.4391 -0.8927 -1.6215
C 0.5448 0.6388 0.0911
C 0.4617 1.4036 1.4153
O 0.1396 2.6382 0.6974
C 0.1879 1.9927 -0.5097
O -0.0230 2.4527 -1.5841
H 0.8602 -2.0692 0.5150
H -0.1381 -1.3906 1.8032
H -0.8541 -2.4711 0.6080
H -1.4451 -0.1112 0.1003
H -0.6599 -0.0454 -2.2682
H 0.5418 -1.2838 -1.8980
H -1.1747 -1.6744 -1.8067
H 1.5546 0.3275 -0.1790
H 1.3837 1.5203 1.9760
H -0.3634 1.1223 2.0648

18
CC(C)[C@@H]1COC1=O conformer 2, 2.10 kJ/mol
C 0.2131 1.5263 -0.4538
C 0.6227 0.0604 -0.5456
C 1.9582 -0.1649 0.1550
C -0.4269 -0.8738 0.0499
C -1.8840 -0.7749 -0.4112
O -2.2972 -0.3708 0.9339
C -1.0092 -0.4467 1.3931
O -0.6171 -0.2094 2.4889
H 0.1316 1.8368 0.5888
H -0.7407 1.7237 -0.9420
H 0.9640 2.1545 -0.9307
H 0.7286 -0.2082 -1.6007
H 2.7265 0.4833 -0.2648
H 1.8671 0.0569 1.2184
H 2.2908 -1.1977 0.0518
H -0.0540 -1.8969 0.0841
H -2.3641 -1.7084 -0.6882
H -2.1094 0.0099 -1.1271

### O=[N+]([O-])c1ccc(/C=C/C=N/S)cc1

- 1: O1-N2-C4-C5 0°; C6-C7-C8-C9 177°; C8-C9-C10-N11 -180°; C10-N11-S12-H20 -179° | 0.00
- 2: O1-N2-C4-C5 1°; C6-C7-C8-C9 5°; C8-C9-C10-N11 2°; C10-N11-S12-H20 -179° | 11.28

### O=[N+]([O-])c1ccc(/C=C/C=N\S)cc1

- 1: O1-N2-C4-C5 0°; C6-C7-C8-C9 2°; C8-C9-C10-N11 -179°; C10-N11-S12-H20 -180° | 0.00
- 2: O1-N2-C4-C5 179°; C6-C7-C8-C9 174°; C8-C9-C10-N11 179°; C10-N11-S12-H20 0° | 10.15
- 3: O1-N2-C4-C5 0°; C6-C7-C8-C9 168°; C8-C9-C10-N11 -10°; C10-N11-S12-H20 -176° | 12.79